Acidities (computed, isolated molecules, 298.15 K, ±2 kJ/mol)

**CC(=O)C=C(O)P(C)C**

{"ion_formed": "CC(=O)C=C([O-])P(C)C", "atom": "O", "deprotonation_enthalpy_kj_per_mol": 1413.3}

**CC(=O)C=C(O)S**

{"ion_formed": "CC(=O)C=C(O)[S-]", "atom": "S", "deprotonation_enthalpy_kj_per_mol": 1359.0}
{"ion_formed": "CC(=O)C=C([O-])S", "atom": "O", "deprotonation_enthalpy_kj_per_mol": 1378.5}

**CC(=O)C=C(O)S(C)(=O)=O**

{"ion_formed": "CC(=O)C=C([O-])S(C)(=O)=O", "atom": "O", "deprotonation_enthalpy_kj_per_mol": 1344.1}
{"ion_formed": "[CH2-]S(=O)(=O)C(O)=CC(C)=O", "atom": "C", "deprotonation_enthalpy_kj_per_mol": 1479.6}

**CC(=O)C=C(O)S(C)=O**

{"ion_formed": "CC(=O)C=C([O-])S(C)=O", "atom": "O", "deprotonation_enthalpy_kj_per_mol": 1362.7}